A relaxed molecule, calculated positions (Å). Atoms in no particular order

27
C12H12ClNO
H 0.081 0.628 -4.255
H 0.778 3.973 -1.683
H -1.278 1.224 0.469
C 0.671 2.907 -1.814
H 1.008 2.440 0.247
H 1.202 -1.211 -0.010
C -0.460 -1.367 2.191
C -0.792 -0.865 3.378
O -1.269 0.672 1.258
H -0.656 -1.457 4.272
H 0.090 -3.276 2.964
C 0.414 2.384 -3.073
C 0.102 -2.748 2.015
H -1.203 0.126 3.477
H 1.132 -2.721 1.658
Cl 0.267 3.452 -4.425
C 0.281 1.015 -3.266
C 0.795 2.038 -0.734
H 0.297 -0.905 -2.328
C 0.406 0.161 -2.179
C 0.664 0.658 -0.900
H -0.480 -3.323 1.294
C -0.625 -0.535 0.931
H 1.371 0.181 1.066
N -2.085 -1.891 -0.807
C 0.755 -0.262 0.283
C -1.462 -1.297 -0.034

Bonds of each atom but hydrogen, with their lengths:
C4: H2 1.079, C12 1.387, C18 1.392
C7: C8 1.331, C13 1.501, C23 1.519
C8: C7 1.331, H10 1.081, H14 1.077
O9: H3 0.963, C23 1.407
C12: C4 1.387, Cl16 1.729, C17 1.389
C13: C7 1.501, H11 1.086, H15 1.090, H22 1.090
Cl16: C12 1.729
C17: H1 1.081, C12 1.389, C20 1.388
C18: C4 1.392, H5 1.081, C21 1.396
C20: C17 1.388, H19 1.082, C21 1.396
C21: C18 1.396, C20 1.396, C26 1.501
C23: C7 1.519, O9 1.407, C26 1.549, C27 1.487
N25: C27 1.157
C26: H6 1.089, C21 1.501, C23 1.549, H24 1.090
C27: C23 1.487, N25 1.157

Double bond: C7=C8
Triple bond: N25#C27
Aromatic bonds: C4:C12, C4:C18, C12:C17, C17:C20, C18:C21, C20:C21

SMILES: C=C(C)[C@](O)(C#N)Cc1ccc(Cl)cc1

Atoms in the order of the SMILES: C8, C7, C13, C23, O9, C27, N25, C26, C21, C20, C17, C12, Cl16, C4, C18